Computed forces (eV/Å, ±0.009) and positions (Å), distorted molecules. Atoms in the order of the SMILES, hydrogens last

O=C(CC(F)F)/N=C/c1cccs1:

Energy above the relaxed shape: 1.354 eV

atom Fx Fy Fz x y z
O1 1.095 -2.020 -1.422 0.568 2.057 1.360
C2 -0.033 1.804 1.859 1.113 1.103 0.764
C3 -0.124 1.139 3.099 2.610 1.072 0.449
C4 -3.801 -3.500 -4.506 3.296 2.492 0.564
F5 2.446 0.368 0.217 4.558 2.352 0.361
F6 0.699 0.004 1.188 2.758 3.177 -0.558
N7 1.787 1.001 0.359 0.448 -0.111 0.462
C8 -0.721 -4.608 -0.170 -0.721 0.087 0.040
C9 -1.416 0.759 -0.279 -1.549 -1.076 -0.279
C10 1.373 6.535 0.460 -2.905 -1.067 -0.663
C11 -2.176 -6.281 -0.480 -3.446 -2.227 -0.911
C12 -1.037 2.947 -0.708 -2.553 -3.317 -0.629
S13 1.667 -1.187 0.559 -1.073 -2.673 -0.202
H14 -0.465 0.590 -0.810 3.084 0.377 1.202
H15 0.655 -0.684 -1.910 2.699 0.666 -0.499
H16 -0.222 1.902 2.527 2.969 2.951 1.407
H17 -1.321 3.249 -0.398 -1.157 0.988 -0.066
H18 0.656 -1.474 0.115 -3.433 -0.066 -0.772
H19 1.005 0.628 0.323 -4.482 -2.473 -1.240
H20 -0.069 -1.170 -0.022 -2.719 -4.334 -0.811

C=C(/C=C/CC)OC(F)(F)F:

Energy above the relaxed shape: 0.364 eV

atom Fx Fy Fz x y z
C1 -0.047 1.097 0.080 2.246 0.916 1.302
C2 0.070 -2.095 0.612 1.222 0.730 0.473
C3 0.946 0.813 0.865 0.514 -0.574 0.386
C4 -1.490 -0.157 -1.935 -0.472 -0.832 -0.441
C5 1.610 1.364 1.266 -1.211 -2.168 -0.553
C6 -3.177 -1.083 -0.800 -2.627 -1.973 -0.220
O7 -0.606 0.426 -0.921 0.727 1.606 -0.431
C8 -0.374 2.200 0.727 1.233 2.824 -0.526
F9 1.050 -0.517 -0.498 2.510 2.882 -0.795
F10 -0.242 -0.625 -0.364 0.593 3.517 -1.457
F11 -0.188 -0.378 0.304 1.081 3.547 0.602
H12 0.093 -0.708 0.333 2.518 0.143 1.971
H13 -0.021 -0.075 -0.244 2.752 1.860 1.445
H14 0.253 0.013 0.055 0.818 -1.331 1.094
H15 0.320 -0.674 0.617 -0.819 -0.038 -1.145
H16 0.252 -0.469 -0.826 -1.112 -2.545 -1.541
H17 0.035 -0.142 -0.332 -0.760 -2.848 0.177
H18 0.206 0.386 0.906 -2.826 -1.615 0.761
H19 0.714 0.481 0.138 -3.225 -2.920 -0.303
H20 0.595 0.142 0.019 -3.197 -1.320 -0.898

CC(=O)/C=C/C=C\C=C\OC(F)(F)F:

Energy above the relaxed shape: 2.945 eV

atom Fx Fy Fz x y z
C1 -2.141 -3.190 2.652 0.019 -3.885 -0.412
C2 0.017 -2.898 -2.517 -0.331 -3.783 1.134
O3 -0.025 0.190 0.687 -0.496 -4.857 1.697
C4 1.881 5.435 -6.887 -0.488 -2.560 1.801
C5 0.105 -5.599 0.300 -0.309 -1.284 1.115
C6 -1.720 -1.785 7.986 -0.450 -0.051 1.679
C7 0.332 5.835 -0.362 -0.302 1.113 1.174
C8 -0.011 5.497 -1.614 0.078 1.339 -0.161
C9 0.653 -2.357 -1.603 0.198 2.670 -0.623
O10 0.396 -3.884 3.172 0.557 2.902 -2.042
C11 -5.143 -0.346 3.770 0.790 4.135 -2.428
F12 2.992 1.155 0.708 1.629 4.790 -1.736
F13 -0.499 1.378 -0.830 -0.401 4.756 -2.112
F14 1.395 0.773 -4.091 0.953 4.119 -3.651
H15 -0.821 0.764 -0.954 -0.709 -3.403 -0.991
H16 3.324 1.650 -0.881 0.942 -3.502 -0.490
H17 -0.286 1.728 0.458 0.078 -5.003 -0.662
H18 -1.580 -0.074 5.856 -0.736 -2.477 2.726
H19 -0.030 -0.355 -0.392 0.013 -1.288 0.090
H20 0.479 -0.319 -3.443 -0.692 -0.029 2.914
H21 0.271 -2.036 -1.045 -0.443 2.085 1.804
H22 0.377 -1.507 -1.147 0.115 0.609 -0.892
H23 0.035 -0.053 0.177 0.061 3.580 -0.064

O=[N+]([O-])[SiH2]Cc1ccncc1:

Energy above the relaxed shape: 0.358 eV

atom Fx Fy Fz x y z
O1 1.625 1.262 -1.830 -0.979 2.370 -1.503
N2 -1.616 -1.405 1.916 -1.717 2.027 -0.631
O3 0.135 0.321 -0.129 -2.229 2.744 0.229
Si4 0.073 -0.513 -0.635 -2.159 0.241 -0.624
C5 -0.464 0.205 0.890 -0.635 -0.730 -1.210
C6 0.216 -0.256 -0.603 0.449 -0.582 -0.156
C7 0.208 0.453 0.142 0.563 -1.478 0.904
C8 1.389 3.203 -1.941 1.571 -1.331 1.834
N9 -1.077 -0.337 -0.127 2.513 -0.318 1.742
C10 -0.683 -3.049 1.159 2.378 0.577 0.719
C11 -0.868 0.727 -0.802 1.413 0.423 -0.247
H12 0.158 0.061 0.093 -3.289 0.160 -1.577
H13 0.050 -0.040 0.240 -2.593 -0.092 0.724
H14 0.286 0.533 -0.259 -0.968 -1.788 -1.260
H15 -0.083 -0.310 0.235 -0.324 -0.336 -2.185
H16 -0.721 -0.623 -0.137 -0.106 -2.285 1.051
H17 0.316 -1.123 1.424 1.661 -1.979 2.635
H18 1.062 1.182 0.127 3.125 1.294 0.609
H19 -0.006 -0.291 0.238 1.366 1.143 -1.069